Electron affinities of radicals (calculated, gas phase, 298.15 K, ±2 kJ/mol)

radical	anion	electron affinity (kJ/mol)
CC(C)(C)c1cc(NC(=O)O)ccc1N[NH]	CC(C)(C)c1cc(NC(=O)O)ccc1N[NH-]	65
CN(C)C1Cc2sccc2C[N]1	CN(C)C1Cc2sccc2C[N-]1	125
CC(C)(C)c1cc(NC(=O)O)ccc1[N]N	CC(C)(C)c1cc(NC(=O)O)ccc1[N-]N	130
C[CH]C(=O)NCOC	C[CH-]C(=O)NCOC	148
C[Si](C)(C)[C]1CNC1=O	C[Si](C)(C)[C-]1CNC1=O	194
C#CC(=O)[C]1CC1	C#CC(=O)[C-]1CC1	199
CCC1CCSC2(Br)CCCN(C)C2(C[O])C1	CCC1CCSC2(Br)CCCN(C)C2(C[O-])C1	216
[NH]Nc1cc([N+](=O)[O-])nc(C(=O)Nc2ccccc2)n1	[NH-]Nc1cc([N+](=O)[O-])nc(C(=O)Nc2ccccc2)n1	220
O=C(C=CCO)[C](F)F	O=C(C=CCO)[C-](F)F	235
[O]CC=CC(=O)C(F)F	O=C(C=CC[O-])C(F)F	250
CC(C)(C)c1cc([N]C(=O)O)ccc1NN	CC(C)(C)c1cc([N-]C(=O)O)ccc1NN	251
C[Si](C)(C)C1C[N]C1=O	C[Si](C)(C)C1C[N-]C1=O	272
CCC(=O)[N]COC	CCC(=O)[N-]COC	273
N[N]c1cc([N+](=O)[O-])nc(C(=O)Nc2ccccc2)n1	N[N-]c1cc([N+](=O)[O-])nc(C(=O)Nc2ccccc2)n1	295
NNc1cc([N+](=O)[O-])nc(C(=O)[N]c2ccccc2)n1	NNc1cc([N+](=O)[O-])nc(C(=O)[N-]c2ccccc2)n1	302
[C]#CC(=O)C1CC1	[C-]#CC(=O)C1CC1	355